Relaxed molecules, computed positions (Å). Atoms in the order of the SMILES, hydrogens last

O=C(O)Cc1ccc(-c2ccncc2)o1

Positions:
O1 4.480 -0.445 -0.129
C2 3.972 -0.183 -1.185
O3 4.687 -0.013 -2.316
C4 2.507 0.002 -1.472
C5 1.611 -0.161 -0.298
C6 1.764 -0.516 1.003
C7 0.457 -0.482 1.579
C8 -0.399 -0.108 0.588
C9 -1.834 0.108 0.538
C10 -2.625 -0.044 1.679
C11 -3.991 0.167 1.583
N12 -4.618 0.514 0.454
C13 -3.854 0.657 -0.629
C14 -2.478 0.470 -0.644
O15 0.299 0.092 -0.569
H16 5.613 -0.143 -2.073
H17 2.380 0.993 -1.910
H18 2.236 -0.705 -2.260
H19 2.693 -0.765 1.480
H20 0.193 -0.708 2.596
H21 -2.187 -0.321 2.627
H22 -4.617 0.051 2.458
H23 -4.368 0.939 -1.539
H24 -1.918 0.600 -1.558

Double bond: O1=C2
Aromatic bonds: C5:C6, C5:O15, C6:C7, C7:C8, C8:O15, C9:C10, C9:C14, C10:C11, C11:N12, N12:C13, C13:C14

O=C/C=C\C=C/Cc1ccccc1

Positions:
O1 -4.677 -3.488 -0.565
C2 -3.672 -2.843 -0.784
C3 -3.484 -1.479 -0.286
C4 -2.397 -0.710 -0.514
C5 -1.225 -1.078 -1.284
C6 -0.152 -0.289 -1.478
C7 0.070 1.093 -0.945
C8 1.183 1.114 0.079
C9 2.312 1.910 -0.103
C10 3.332 1.924 0.845
C11 3.232 1.140 1.986
C12 2.108 0.341 2.177
C13 1.093 0.326 1.227
H14 -2.855 -3.283 -1.376
H15 -4.303 -1.094 0.306
H16 -2.400 0.280 -0.076
H17 -1.201 -2.062 -1.733
H18 0.669 -0.695 -2.056
H19 0.340 1.753 -1.772
H20 -0.840 1.498 -0.503
H21 2.394 2.523 -0.992
H22 4.201 2.546 0.689
H23 4.022 1.149 2.722
H24 2.024 -0.274 3.062
H25 0.227 -0.307 1.372

Double bonds: O1=C2, C3=C4, C5=C6
Aromatic bonds: C8:C9, C8:C13, C9:C10, C10:C11, C11:C12, C12:C13

C3=C4 Z: C2 and C5 on the same side
C5=C6 Z: C4 and C7 on the same side

c1ccc(OCOCC2CCC2)cc1

Positions:
C1 1.196 2.839 -2.051
C2 0.390 2.017 -2.834
C3 -0.644 1.296 -2.258
C4 -0.880 1.391 -0.888
O5 -1.922 0.636 -0.420
C6 -2.242 0.737 0.950
O7 -1.277 0.221 1.801
C8 -1.107 -1.194 1.730
C9 -0.105 -1.622 0.685
C10 1.348 -1.118 0.823
C11 1.824 -2.518 0.373
C12 0.437 -3.067 0.774
C13 -0.075 2.202 -0.092
C14 0.955 2.927 -0.688
H15 2.005 3.400 -2.499
H16 0.566 1.937 -3.898
H17 -1.285 0.658 -2.850
H18 -3.182 0.190 1.042
H19 -2.373 1.782 1.232
H20 -0.748 -1.491 2.716
H21 -2.080 -1.673 1.560
H22 -0.480 -1.418 -0.316
H23 1.642 -0.256 0.229
H24 1.593 -0.933 1.870
H25 2.698 -2.942 0.861
H26 1.965 -2.557 -0.706
H27 -0.021 -3.826 0.143
H28 0.439 -3.417 1.808
H29 -0.217 2.247 0.976
H30 1.580 3.554 -0.066

Aromatic bonds: C1:C2, C1:C14, C2:C3, C3:C4, C4:C13, C13:C14